Reaction thermochemistry, computed (gas phase, 298.15 K, from a machine-learned potential, ±0.8 kcal/mol):

reaction                                                                                                       heat of reaction (kcal/mol)
O=C(S)Cc1ccc(C(F)(F)F)cc1 + O[N+](=O)[O-] (nitric acid) ⇌ O=C(S)Cc1ccc(C(F)(F)F)c([N+](=O)[O-])c1 + O (water)  -21.7
O=C(S)Cc1ccc(Cl)cc1 + ClCl (chlorine) ⇌ O=C(S)Cc1ccc(Cl)cc1Cl + Cl (hydrogen chloride)                         -29.4